# Reaction energies, calculated (isolated molecules, 298.15 K, machine-learned potential, ±0.03 eV)

reaction: type | heat of reaction (eV) | ΔG (eV) | log10 K
OCC=Cc1nnns1 ⇌ O=CC=Cc1nnns1 + [H][H]: loss of hydrogen from the alcohol | 0.755 | 0.385 | -6.5
OCC=Cc1nnns1 + [H][H] ⇌ OCCCc1nnns1: hydrogenation of the C=C bond | -1.236 | -0.841 | 14.2
OCCC1CCC(F)C1 + C ⇌ CC1CCC(F)C1 + CCO: exchange of groups with methane | 0.107 | 0.002 | -0.0
OCCC1CCC(F)C1 + ClCl ⇌ OCC(Cl)C1CCC(F)C1 + Cl: chlorination of a saturated carbon | -1.426 | -1.384 | 23.4
OCCC1CCCCN1 ⇌ C=CC1CCCCN1 + O: loss of water | 0.482 | -0.030 | 0.5
OCCC1CCCCN1 + ClCl ⇌ OCCC1CCC(Cl)CN1 + Cl: chlorination of a saturated carbon | -1.379 | -1.359 | 23.0
OCCC1CCCCO1 ⇌ O=CCC1CCCCO1 + [H][H]: loss of hydrogen from the alcohol | 0.820 | 0.425 | -7.2
OCCC1CCCCO1 + ClCl ⇌ OCCC1CCC(Cl)CO1 + Cl: chlorination of a saturated carbon | -1.350 | -1.329 | 22.5
OCCC1CCCNC1 ⇌ O=CCC1CCCNC1 + [H][H]: loss of hydrogen from the alcohol | 0.691 | 0.325 | -5.5
OCCC1CCCNC1 + C ⇌ CCC1CCCNC1 + CO: exchange of groups with methane | 0.236 | 0.149 | -2.5
OCCC1CCCSC1 + C ⇌ CCC1CCCSC1 + CO: exchange of groups with methane | 0.238 | 0.148 | -2.5
OCCC1CCCSC1 + C ⇌ CC1CCCSC1 + CCO: exchange of groups with methane | 0.080 | -0.010 | 0.2